Effects of one substituent (calculated, gas phase, 298.15 K, machine-learned potential, ±2 kJ/mol)

Bond dissociation enthalpy:

substituent	molecule	product	bond dissociation enthalpy (kJ/mol)
carbamoyl	C=CCC(=O)c1cccc(C(N)=O)c1	C=CCC(=O)c1cc[c]c(C(N)=O)c1 + [H]	465.5
dimethylamino	C=CCC(=O)c1cccc(N(C)C)c1	C=CCC(=O)c1cc[c]c(N(C)C)c1 + [H]	465.8
tert-butyl	C=CCC(=O)c1cccc(C(C)(C)C)c1	C=CCC(=O)c1cc[c]c(C(C)(C)C)c1 + [H]	467.1
acetyl	C=CCC(=O)c1cccc(C(C)=O)c1	C=CCC(=O)c1cc[c]c(C(C)=O)c1 + [H]	468.7
isopropyl	C=CCC(=O)c1cccc(C(C)C)c1	C=CCC(=O)c1cc[c]c(C(C)C)c1 + [H]	469.4
vinyl	C=CCC(=O)c1cccc(C=C)c1	C=CCC(=O)c1cc[c]c(C=C)c1 + [H]	469.8
methyl	C=CCC(=O)c1cccc(C)c1	C=CCC(=O)c1cc[c]c(C)c1 + [H]	471.0
aminomethyl	C=CCC(=O)c1cccc(CN)c1	C=CCC(=O)c1cc[c]c(CN)c1 + [H]	471.2
phenyl	C=CCC(=O)c1cccc(-c2ccccc2)c1	C=CCC(=O)c1cc[c]c(-c2ccccc2)c1 + [H]	471.4
ethyl	C=CCC(=O)c1cccc(CC)c1	C=CCC(=O)c1cc[c]c(CC)c1 + [H]	471.4
hydroxymethyl	C=CCC(=O)c1cccc(CO)c1	C=CCC(=O)c1cc[c]c(CO)c1 + [H]	471.5
benzyl	C=CCC(=O)c1cccc(Cc2ccccc2)c1	C=CCC(=O)c1cc[c]c(Cc2ccccc2)c1 + [H]	471.7
H	C=CCC(=O)c1ccccc1	C=CCC(=O)c1cc[c]cc1 + [H]	472.0
methylthio	C=CCC(=O)c1cccc(SC)c1	C=CCC(=O)c1cc[c]c(SC)c1 + [H]	472.3
cyclopropyl	C=CCC(=O)c1cccc(C2CC2)c1	C=CCC(=O)c1cc[c]c(C2CC2)c1 + [H]	472.4
acetamido	C=CCC(=O)c1cccc(NC(C)=O)c1	C=CCC(=O)c1cc[c]c(NC(C)=O)c1 + [H]	473.3
amino	C=CCC(=O)c1cccc(N)c1	C=CCC(=O)c1cc[c]c(N)c1 + [H]	474.1
mercapto	C=CCC(=O)c1cccc(S)c1	C=CCC(=O)c1cc[c]c(S)c1 + [H]	474.9
methoxy	C=CCC(=O)c1cccc(OC)c1	C=CCC(=O)c1cc[c]c(OC)c1 + [H]	474.9
formyl	C=CCC(=O)c1cccc(C=O)c1	C=CCC(=O)c1cc[c]c(C=O)c1 + [H]	474.9
acetoxy	C=CCC(=O)c1cccc(OC(C)=O)c1	C=CCC(=O)c1cc[c]c(OC(C)=O)c1 + [H]	476.2
methoxycarbonyl	C=CCC(=O)c1cccc(C(=O)OC)c1	C=CCC(=O)c1cc[c]c(C(=O)OC)c1 + [H]	476.4
carboxy	C=CCC(=O)c1cccc(C(=O)O)c1	C=CCC(=O)c1cc[c]c(C(=O)O)c1 + [H]	477.0
ethynyl	C#Cc1cccc(C(=O)CC=C)c1	C#Cc1[c]ccc(C(=O)CC=C)c1 + [H]	477.6
bromo	C=CCC(=O)c1cccc(Br)c1	C=CCC(=O)c1cc[c]c(Br)c1 + [H]	477.8
hydroxy	C=CCC(=O)c1cccc(O)c1	C=CCC(=O)c1cc[c]c(O)c1 + [H]	477.9
trifluoromethyl	C=CCC(=O)c1cccc(C(F)(F)F)c1	C=CCC(=O)c1cc[c]c(C(F)(F)F)c1 + [H]	478.1
methylsulfonyl	C=CCC(=O)c1cccc(S(C)(=O)=O)c1	C=CCC(=O)c1cc[c]c(S(C)(=O)=O)c1 + [H]	479.2
chloro	C=CCC(=O)c1cccc(Cl)c1	C=CCC(=O)c1cc[c]c(Cl)c1 + [H]	479.6
cyano	C=CCC(=O)c1cccc(C#N)c1	C=CCC(=O)c1cc[c]c(C#N)c1 + [H]	479.8
fluoro	C=CCC(=O)c1cccc(F)c1	C=CCC(=O)c1cc[c]c(F)c1 + [H]	482.8
nitro	C=CCC(=O)c1cccc([N+](=O)[O-])c1	C=CCC(=O)c1cc[c]c([N+](=O)[O-])c1 + [H]	484.2

substituent	molecule	product	bond dissociation enthalpy (kJ/mol)
trimethylsilyl	COC(O)(Cc1ccco1)[Si](C)(C)C	[CH2]OC(O)(Cc1ccco1)[Si](C)(C)C + [H]	401.8
H	COC(O)Cc1ccco1	[CH2]OC(O)Cc1ccco1 + [H]	406.0
methoxycarbonyl	COC(=O)C(O)(Cc1ccco1)OC	[CH2]OC(O)(Cc1ccco1)C(=O)OC + [H]	407.2
aminomethyl	COC(O)(CN)Cc1ccco1	[CH2]OC(O)(CN)Cc1ccco1 + [H]	410.2
hydroxymethyl	COC(O)(CO)Cc1ccco1	[CH2]OC(O)(CO)Cc1ccco1 + [H]	410.8
chloro	COC(O)(Cl)Cc1ccco1	[CH2]OC(O)(Cl)Cc1ccco1 + [H]	416.5

Deprotonation enthalpy:

substituent	molecule	product	deprotonation enthalpy (kJ/mol)
carboxy	CSCC(=O)CC(=O)O	CSCC(=O)[CH-]C(=O)O	1371.3
nitro	CSCC(=O)C[N+](=O)[O-]	CSCC(=O)[CH-][N+](=O)[O-]	1375.0
cyano	CSCC(=O)CC#N	CSCC(=O)[CH-]C#N	1395.9
formyl	CSCC(=O)CC=O	CSCC(=O)[CH-]C=O	1399.3
methylsulfonyl	CSCC(=O)CS(C)(=O)=O	CSCC(=O)[CH-]S(C)(=O)=O	1407.1
carbamoyl	CSCC(=O)CC(N)=O	CSCC(=O)[CH-]C(N)=O	1409.2
acetyl	CSCC(=O)CC(C)=O	CSCC(=O)[CH-]C(C)=O	1413.4
methoxycarbonyl	COC(=O)CC(=O)CSC	COC(=O)[CH-]C(=O)CSC	1419.3
2-thienyl	CSCC(=O)Cc1cccs1	CSCC(=O)[CH-]c1cccs1	1438.7
trifluoromethyl	CSCC(=O)CC(F)(F)F	CSCC(=O)[CH-]C(F)(F)F	1444.1
phenyl	CSCC(=O)Cc1ccccc1	CSCC(=O)[CH-]c1ccccc1	1447.8
ethynyl	C#CCC(=O)CSC	C#C[CH-]C(=O)CSC	1450.0
acetamido	CSCC(=O)CNC(C)=O	CSCC(=O)[CH-]NC(C)=O	1456.2
vinyl	C=CCC(=O)CSC	C=C[CH-]C(=O)CSC	1456.4
4-aminophenyl	CSCC(=O)Cc1ccc(N)cc1	CSCC(=O)[CH-]c1ccc(N)cc1	1462.7
2-hydroxyethyl	CSCC(=O)CCCO	CSCC(=O)[CH-]CCO	1466.9
mercapto	CSCC(=O)CS	CSCC(=O)[CH-]S	1469.7
bromo	CSCC(=O)CBr	CSCC(=O)[CH-]Br	1470.8
chloro	CSCC(=O)CCl	CSCC(=O)[CH-]Cl	1472.5
hydroxymethyl	CSCC(=O)CCO	CSCC(=O)[CH-]CO	1479.5
acetoxy	CSCC(=O)COC(C)=O	CSCC(=O)[CH-]OC(C)=O	1486.5
hydroxy	CSCC(=O)CO	CSCC(=O)[CH-]O	1489.9
benzyl	CSCC(=O)CCc1ccccc1	CSCC(=O)[CH-]Cc1ccccc1	1494.5
aminomethyl	CSCC(=O)CCN	CSCC(=O)[CH-]CN	1498.6
tert-butyl	CSCC(=O)CC(C)(C)C	CSCC(=O)[CH-]C(C)(C)C	1500.8
fluoro	CSCC(=O)CF	CSCC(=O)[CH-]F	1501.9
amino	CSCC(=O)CN	CSCC(=O)[CH-]N	1504.0
methoxy	COCC(=O)CSC	CO[CH-]C(=O)CSC	1505.2
cyclopropyl	CSCC(=O)CC1CC1	CSCC(=O)[CH-]C1CC1	1505.9
dimethylamino	CSCC(=O)CN(C)C	CSCC(=O)[CH-]N(C)C	1505.9
isopropyl	CSCC(=O)CC(C)C	CSCC(=O)[CH-]C(C)C	1508.9
ethyl	CCCC(=O)CSC	CC[CH-]C(=O)CSC	1512.5
methyl	CCC(=O)CSC	C[CH-]C(=O)CSC	1517.2
H	CSCC(C)=O	[CH2-]C(=O)CSC	1520.1